Electron affinities of radicals, computed (isolated molecules, 298.15 K, ±0.02 eV):

| radical | anion | electron affinity (eV) |
| --- | --- | --- |
| N#C[C]1CCC(=O)O1 | N#C[C-]1CCC(=O)O1 | 1.770 |
| N#CC1C[C](O)C(=O)O1 | N#CC1C[C-](O)C(=O)O1 | 1.891 |
| N#C[C]1CC(O)C(=O)O1 | N#C[C-]1CC(O)C(=O)O1 | 2.044 |
| N#CC1C[CH]C(=O)O1 | N#CC1C[CH-]C(=O)O1 | 2.375 |
| N#C[C]1CC([N+](=O)[O-])C(=O)O1 | N#C[C-]1CC([N+](=O)[O-])C(=O)O1 | 2.482 |
| N#C[C]1CC(S)OC1=O | N#C[C-]1CC(S)OC1=O | 3.025 |
| NC(=O)[C]1CC(Br)OC1=O | NC(=O)[C-]1CC(Br)OC1=O | 3.116 |
| N#CC1CC([O])C(=O)O1 | N#CC1CC([O-])C(=O)O1 | 3.242 |
| N#CC1CC([S])OC1=O | N#CC1CC([S-])OC1=O | 3.346 |
| N#C[C]1CC([N+](=O)[O-])OC1=O | N#C[C-]1CC([N+](=O)[O-])OC1=O | 3.432 |
| [NH]C(=O)C1CC(Br)OC1=O | [NH-]C(=O)C1CC(Br)OC1=O | 3.565 |